**Vibrations, calculated (gas phase, harmonic)**

C[C@@H](CCCl)OC(=O)CC(F)(F)F, C7H10ClF3O2

Harmonic vibrations (cm^-1): 9, 22, 47, 67, 86, 133, 152, 181, 226, 234, 275, 326, 338, 406, 418, 471, 519, 532, 542, 593, 672, 693, 772, 815, 869, 879, 907, 964, 975, 995, 1038, 1097, 1114, 1137, 1168, 1189, 1207, 1265, 1275, 1302, 1326, 1344, 1353, 1382, 1405, 1418, 1423, 1471, 1471, 1496, 1498, 1511, 1804, 3038, 3047, 3093, 3103, 3104, 3107, 3128, 3144, 3168, 3173
Zero-point energy: 454.1 kJ/mol
Entropy at 298.15 K (vibrations below 60 cm^-1 counted as 60): 495.8 J/(mol K)
Rotational constants (GHz): 0.891, 0.450, 0.359

C[C@@H](CCCl)OC(=O)C[C@H]1CO1, C8H13ClO3

Harmonic vibrations (cm^-1): 25, 43, 65, 78, 93, 124, 160, 169, 215, 246, 264, 316, 366, 433, 438, 478, 511, 626, 762, 776, 783, 805, 849, 878, 928, 936, 960, 972, 1011, 1067, 1080, 1094, 1107, 1141, 1163, 1172, 1174, 1212, 1225, 1275, 1288, 1303, 1320, 1353, 1366, 1395, 1410, 1421, 1446, 1484, 1486, 1498, 1502, 1508, 1535, 1786, 3046, 3054, 3076, 3080, 3094, 3106, 3124, 3129, 3134, 3138, 3142, 3164, 3226
Zero-point energy: 542.1 kJ/mol
Entropy at 298.15 K (vibrations below 60 cm^-1 counted as 60): 486.2 J/(mol K)
Rotational constants (GHz): 0.998, 0.495, 0.362

C[C@@H](CCF)OC(=O)COc1ccccc1, C12H15FO3

Harmonic vibrations (cm^-1): 27, 40, 58, 76, 79, 98, 130, 148, 181, 211, 238, 273, 287, 319, 365, 404, 420, 484, 498, 512, 521, 584, 603, 626, 694, 708, 768, 791, 802, 837, 873, 904, 932, 970, 981, 994, 1000, 1015, 1040, 1044, 1053, 1082, 1106, 1116, 1137, 1158, 1172, 1196, 1198, 1249, 1260, 1296, 1302, 1322, 1330, 1334, 1362, 1386, 1394, 1401, 1418, 1444, 1488, 1490, 1496, 1498, 1510, 1526, 1535, 1638, 1652, 1789, 3047, 3051, 3057, 3065, 3072, 3101, 3124, 3128, 3134, 3144, 3186, 3192, 3205, 3210, 3215
Zero-point energy: 668.7 kJ/mol
Entropy at 298.15 K (vibrations below 60 cm^-1 counted as 60): 527.0 J/(mol K)
Rotational constants (GHz): 0.636, 0.459, 0.317

C[C@@H](CCN)OC(=O)CC1CC1, C9H17NO2

Harmonic vibrations (cm^-1): 18, 42, 77, 92, 108, 129, 166, 221, 227, 251, 279, 313, 340, 368, 415, 426, 476, 536, 592, 711, 775, 793, 818, 851, 868, 884, 905, 915, 942, 975, 989, 1004, 1026, 1052, 1076, 1095, 1113, 1135, 1148, 1160, 1170, 1201, 1211, 1223, 1237, 1269, 1274, 1344, 1356, 1363, 1388, 1417, 1423, 1430, 1444, 1463, 1468, 1477, 1497, 1506, 1514, 1523, 1673, 1780, 2979, 3035, 3042, 3046, 3079, 3088, 3089, 3107, 3132, 3133, 3143, 3148, 3184, 3230, 3243, 3503, 3589
Zero-point energy: 674.3 kJ/mol
Entropy at 298.15 K (vibrations below 60 cm^-1 counted as 60): 482.5 J/(mol K)
Rotational constants (GHz): 1.648, 0.464, 0.406

C[C@@H](CCN)OC(=O)C[C@H]1CO1, C8H15NO3

Harmonic vibrations (cm^-1): 46, 54, 76, 84, 102, 139, 176, 211, 220, 246, 267, 334, 357, 395, 413, 447, 473, 539, 619, 781, 799, 810, 858, 871, 885, 915, 940, 957, 970, 1000, 1013, 1078, 1083, 1108, 1130, 1153, 1168, 1170, 1177, 1214, 1224, 1261, 1288, 1304, 1340, 1360, 1371, 1398, 1413, 1417, 1440, 1449, 1469, 1481, 1498, 1508, 1514, 1537, 1670, 1781, 2958, 3036, 3046, 3070, 3072, 3073, 3092, 3125, 3126, 3130, 3137, 3140, 3228, 3510, 3591
Zero-point energy: 612.1 kJ/mol
Entropy at 298.15 K (vibrations below 60 cm^-1 counted as 60): 478.4 J/(mol K)
Rotational constants (GHz): 1.256, 0.707, 0.517

C[C@@H](CCN)OC(=O)CO, C6H13NO3

Harmonic vibrations (cm^-1): 43, 64, 67, 103, 132, 172, 220, 251, 274, 297, 335, 370, 397, 431, 470, 562, 598, 723, 791, 856, 901, 909, 951, 965, 1013, 1047, 1070, 1111, 1117, 1132, 1185, 1226, 1260, 1274, 1282, 1323, 1326, 1357, 1387, 1416, 1425, 1433, 1480, 1489, 1500, 1505, 1508, 1533, 1661, 1779, 2998, 3038, 3040, 3048, 3069, 3075, 3090, 3119, 3137, 3141, 3502, 3591, 3747
Zero-point energy: 522.3 kJ/mol
Entropy at 298.15 K (vibrations below 60 cm^-1 counted as 60): 449.2 J/(mol K)
Rotational constants (GHz): 2.652, 0.632, 0.561